A relaxed molecule, computed positions (bohr). Atoms in no particular order

| atom | x (bohr) | y (bohr) | z (bohr) |
| --- | --- | --- | --- |
| O1 | -2.204 | 0.728 | 8.068 |
| C2 | 0.768 | -1.552 | -1.972 |
| H3 | -0.618 | 2.718 | 0.383 |
| H4 | 1.264 | -3.431 | -2.621 |
| H5 | 2.239 | -1.937 | -6.807 |
| C6 | 1.738 | -0.043 | -6.222 |
| C7 | 0.051 | -1.313 | 0.470 |
| C8 | 0.967 | 0.425 | -3.854 |
| H9 | -1.842 | 3.489 | 4.592 |
| C10 | -1.363 | 1.614 | 3.971 |
| H11 | 1.884 | 1.446 | -7.609 |
| N12 | -1.576 | -0.176 | 6.028 |
| O13 | -1.139 | -2.418 | 5.663 |
| H14 | 0.483 | 2.343 | -3.339 |
| C15 | -0.654 | 1.072 | 1.595 |
| H16 | 0.003 | -2.968 | 1.651 |

Bonds of each atom but hydrogen, with their lengths:
O1: N12 2.318
C2: H4 2.049, C7 2.556, C8 2.737
C6: H5 2.045, C8 2.534, H11 2.040
C7: C2 2.556, C15 2.730, H16 2.034
C8: C2 2.737, C6 2.534, H14 2.044
C10: H9 2.032, N12 2.735, C15 2.538
N12: O1 2.318, C10 2.735, O13 2.313
O13: N12 2.313
C15: H3 2.044, C7 2.730, C10 2.538

Double bonds: C2=C7, C6=C8, C10=C15, N12=O13

SMILES: C=C/C=C\C=C/[N+](=O)[O-]

Atoms in the order of the SMILES: C6, C8, C2, C7, C15, C10, N12, O13, O1